Computed positions (Å), a relaxed molecule. Atoms in the order of the SMILES, hydrogens last

**C/C(=C/C1CC1)CC(=O)O**

Bonds of each atom but hydrogen, with their lengths:
C1: C2 1.498, H11 1.092, H12 1.087, H13 1.091
C2: C1 1.498, C3 1.339, C7 1.515
C3: C2 1.339, C4 1.472, H14 1.086
C4: C3 1.472, C5 1.510, C6 1.509, H15 1.080
C5: C4 1.510, C6 1.496, H16 1.080, H17 1.081
C6: C4 1.509, C5 1.496, H18 1.080, H19 1.079
C7: C2 1.515, C8 1.504, H20 1.086, H21 1.090
C8: C7 1.504, O9 1.203, O10 1.351
O9: C8 1.203
O10: C8 1.351, H22 0.965

Double bonds: C2=C3, C8=O9

C2=C3 Z: C7 and C4 on the same side

atom x y z
C1 -0.231 -2.315 -1.017
C2 -0.092 -0.859 -0.693
C3 -0.825 -0.268 0.259
C4 -0.741 1.138 0.687
C5 -2.017 1.860 1.049
C6 -1.059 1.461 2.126
C7 0.945 -0.093 -1.489
C8 2.228 0.030 -0.713
O9 2.649 1.039 -0.210
O10 2.870 -1.154 -0.611
H11 -0.539 -2.452 -2.056
H12 -0.967 -2.793 -0.375
H13 0.724 -2.829 -0.895
H14 -1.557 -0.874 0.785
H15 0.040 1.736 0.241
H16 -2.090 2.906 0.792
H17 -2.938 1.302 0.959
H18 -1.334 0.634 2.764
H19 -0.475 2.233 2.603
H20 0.608 0.913 -1.723
H21 1.151 -0.621 -2.420
H22 3.650 -0.990 -0.067